**Computed reaction enthalpies from bond strengths (gas phase, 298.15 K, bond dissociation enthalpies in kJ/mol, from a machine-learned potential, ±2 kJ/mol)**

CC(=CC=O)c1ccc(C#N)cc1 + O (water) -> CC(=CO)c1ccc(C#N)cc1 + C=O (formaldehyde); broken C-C in CC(=CC=O)c1ccc(C#N)cc1 399.6, O-H in O (water) 496.4; formed C-O in CC(=CO)c1ccc(C#N)cc1 456.1, C-H in C=O (formaldehyde) 368.5; ΔH 896.0 - 824.6 = 71.4 kJ/mol